Calculated bond dissociation enthalpies (isolated molecules, 298.15 K, some bonds left out, from a machine-learned potential, ±3 kJ/mol)

CC(=O)CNC(=O)c1cccc(N(C)C)c1

bond: radicals formed; bond dissociation enthalpy (kJ/mol)
C-C: [CH3] (methyl radical) + CN(C)c1cccc(C(=O)NC[C]=O)c1; 366.3
C-C: C[C]=O (acetyl radical) + [CH2]NC(=O)c1cccc(N(C)C)c1; 326.9
C-N: [CH2]C(C)=O + CN(C)c1cccc(C([NH])=O)c1; 377.8
C-N: CC(=O)C[NH] + CN(C)c1cccc([C]=O)c1; 407.9
C-C: CC(=O)CN[C]=O + CN(C)c1c[c]ccc1; 428.5
C-N: CC(=O)CNC(=O)c1c[c]ccc1 + C[N]C; 398.5
C-N: C[N]c1cccc(C(=O)NCC(C)=O)c1 + [CH3] (methyl radical); 295.3
C-H: [CH2]C(=O)CNC(=O)c1cccc(N(C)C)c1 + [H] (hydrogen atom); 402.5
N-H: CC(=O)C[N]C(=O)c1cccc(N(C)C)c1 + [H] (hydrogen atom); 452.0
C-H: CC(=O)CNC(=O)c1[c]ccc(N(C)C)c1 + [H] (hydrogen atom); 469.9
C-H: CC(=O)CNC(=O)c1c[c]cc(N(C)C)c1 + [H] (hydrogen atom); 470.2
C-H: CC(=O)CNC(=O)c1cc[c]c(N(C)C)c1 + [H] (hydrogen atom); 466.1
C-H: [CH2]N(C)c1cccc(C(=O)NCC(C)=O)c1 + [H] (hydrogen atom); 377.0
C-H: CC(=O)CNC(=O)c1[c]c(N(C)C)ccc1 + [H] (hydrogen atom); 461.3

CC(=O)CNC(=O)c1cccc(N)c1

C-C: [CH3] (methyl radical) + Nc1cccc(C(=O)NC[C]=O)c1; 365.0
C-C: C[C]=O (acetyl radical) + [CH2]NC(=O)c1cccc(N)c1; 327.0
C-N: [CH2]C(C)=O + [NH]C(=O)c1cccc(N)c1; 378.6
C-N: CC(=O)C[NH] + Nc1cccc([C]=O)c1; 408.4
C-C: CC(=O)CN[C]=O + Nc1c[c]ccc1; 428.3
C-N: CC(=O)CNC(=O)c1c[c]ccc1 + [NH2] (amino radical); 438.0
C-H: [CH2]C(=O)CNC(=O)c1cccc(N)c1 + [H] (hydrogen atom); 402.8
N-H: CC(=O)C[N]C(=O)c1cccc(N)c1 + [H] (hydrogen atom); 453.0
C-H: CC(=O)CNC(=O)c1[c]ccc(N)c1 + [H] (hydrogen atom); 469.8
C-H: CC(=O)CNC(=O)c1c[c]cc(N)c1 + [H] (hydrogen atom); 471.4
C-H: CC(=O)CNC(=O)c1cc[c]c(N)c1 + [H] (hydrogen atom); 474.3
N-H: CC(=O)CNC(=O)c1cccc([NH])c1 + [H] (hydrogen atom); 384.4
C-H: CC(=O)CNC(=O)c1[c]c(N)ccc1 + [H] (hydrogen atom); 470.1

CC(=O)CNC(=O)c1cccc(NC(C)=O)c1

C-C: [CH3] (methyl radical) + CC(=O)Nc1cccc(C(=O)NC[C]=O)c1; 364.5
C-C: C[C]=O (acetyl radical) + [CH2]NC(=O)c1cccc(NC(C)=O)c1; 326.1
C-N: [CH2]C(C)=O + CC(=O)Nc1cccc(C([NH])=O)c1; 379.8
C-N: CC(=O)C[NH] + CC(=O)Nc1cccc([C]=O)c1; 410.7
C-C: CC(=O)CN[C]=O + CC(=O)Nc1c[c]ccc1; 429.8
C-N: CC(=O)CNC(=O)c1c[c]ccc1 + CC([NH])=O; 461.9
C-N: CC(=O)CNC(=O)c1cccc([NH])c1 + C[C]=O (acetyl radical); 351.7
C-C: CC(=O)CNC(=O)c1cccc(N[C]=O)c1 + [CH3] (methyl radical); 368.6
C-H: [CH2]C(=O)CNC(=O)c1cccc(NC(C)=O)c1 + [H] (hydrogen atom); 402.9
C-H: CC(=O)[CH]NC(=O)c1cccc(NC(C)=O)c1 + [H] (hydrogen atom); 339.7
N-H: CC(=O)C[N]C(=O)c1cccc(NC(C)=O)c1 + [H] (hydrogen atom); 454.1
C-H: CC(=O)CNC(=O)c1[c]ccc(NC(C)=O)c1 + [H] (hydrogen atom); 468.6
C-H: CC(=O)CNC(=O)c1c[c]cc(NC(C)=O)c1 + [H] (hydrogen atom); 472.0
C-H: CC(=O)CNC(=O)c1cc[c]c(NC(C)=O)c1 + [H] (hydrogen atom); 474.9
N-H: CC(=O)CNC(=O)c1cccc([N]C(C)=O)c1 + [H] (hydrogen atom); 407.2
C-H: [CH2]C(=O)Nc1cccc(C(=O)NCC(C)=O)c1 + [H] (hydrogen atom); 413.5
C-H: CC(=O)CNC(=O)c1[c]c(NC(C)=O)ccc1 + [H] (hydrogen atom); 467.9

CC(=O)CNC(=O)c1cccc(S)c1

C-C: [CH3] (methyl radical) + O=[C]CNC(=O)c1cccc(S)c1; 367.9
C-C: C[C]=O (acetyl radical) + [CH2]NC(=O)c1cccc(S)c1; 328.2
C-N: [CH2]C(C)=O + [NH]C(=O)c1cccc(S)c1; 379.5
C-N: CC(=O)C[NH] + O=[C]c1cccc(S)c1; 409.8
C-C: CC(=O)CN[C]=O + Sc1c[c]ccc1; 427.2
C-S: CC(=O)CNC(=O)c1c[c]ccc1 + [SH] (sulfanyl radical); 367.6
C-H: [CH2]C(=O)CNC(=O)c1cccc(S)c1 + [H] (hydrogen atom); 402.8
N-H: CC(=O)C[N]C(=O)c1cccc(S)c1 + [H] (hydrogen atom); 454.5
C-H: CC(=O)CNC(=O)c1[c]ccc(S)c1 + [H] (hydrogen atom); 468.3
C-H: CC(=O)CNC(=O)c1c[c]cc(S)c1 + [H] (hydrogen atom); 472.5
C-H: CC(=O)CNC(=O)c1cc[c]c(S)c1 + [H] (hydrogen atom); 474.0
S-H: CC(=O)CNC(=O)c1cccc([S])c1 + [H] (hydrogen atom); 338.2
C-H: CC(=O)CNC(=O)c1[c]c(S)ccc1 + [H] (hydrogen atom); 476.5

CC(=O)CNC(=O)c1cccc([N+](=O)[O-])c1

C-C: [CH3] (methyl radical) + O=[C]CNC(=O)c1cccc([N+](=O)[O-])c1; 366.6
C-C: C[C]=O (acetyl radical) + [CH2]NC(=O)c1cccc([N+](=O)[O-])c1; 327.9
C-N: [CH2]C(C)=O + [NH]C(=O)c1cccc([N+](=O)[O-])c1; 382.1
C-N: CC(=O)C[NH] + O=[C]c1cccc([N+](=O)[O-])c1; 414.2
C-C: CC(=O)CN[C]=O + O=[N+]([O-])c1c[c]ccc1; 427.7
C-H: [CH2]C(=O)CNC(=O)c1cccc([N+](=O)[O-])c1 + [H] (hydrogen atom); 403.0
C-H: CC(=O)[CH]NC(=O)c1cccc([N+](=O)[O-])c1 + [H] (hydrogen atom); 344.0
N-H: CC(=O)C[N]C(=O)c1cccc([N+](=O)[O-])c1 + [H] (hydrogen atom); 455.6
C-H: CC(=O)CNC(=O)c1[c]ccc([N+](=O)[O-])c1 + [H] (hydrogen atom); 470.0
C-H: CC(=O)CNC(=O)c1c[c]cc([N+](=O)[O-])c1 + [H] (hydrogen atom); 475.3
C-H: CC(=O)CNC(=O)c1cc[c]c([N+](=O)[O-])c1 + [H] (hydrogen atom); 484.3
C-H: CC(=O)CNC(=O)c1[c]c([N+](=O)[O-])ccc1 + [H] (hydrogen atom); 477.5
C-N: CC(=O)CNC(=O)c1c[c]ccc1 + O=[N+][O-]; 305.5

CC(=O)NCNC(=O)c1cccc(Br)c1

C-C: [CH3] (methyl radical) + O=[C]NCNC(=O)c1cccc(Br)c1; 375.6
C-N: C[C]=O (acetyl radical) + [NH]CNC(=O)c1cccc(Br)c1; 415.0
C-N: CC([NH])=O + [CH2]NC(=O)c1cccc(Br)c1; 391.5
C-N: [CH2]NC(C)=O + [NH]C(=O)c1cccc(Br)c1; 389.6
C-N: CC(=O)NC[NH] + O=[C]c1cccc(Br)c1; 416.7
C-C: CC(=O)NCN[C]=O + Brc1c[c]ccc1; 427.3
C-Br: CC(=O)NCNC(=O)c1c[c]ccc1 + [Br] (bromine atom); 342.6
C-H: [CH2]C(=O)NCNC(=O)c1cccc(Br)c1 + [H] (hydrogen atom); 411.3
N-H: CC(=O)[N]CNC(=O)c1cccc(Br)c1 + [H] (hydrogen atom); 460.8
C-H: CC(=O)N[CH]NC(=O)c1cccc(Br)c1 + [H] (hydrogen atom); 384.1
N-H: CC(=O)NC[N]C(=O)c1cccc(Br)c1 + [H] (hydrogen atom); 458.1
C-H: CC(=O)NCNC(=O)c1[c]ccc(Br)c1 + [H] (hydrogen atom); 469.0
C-H: CC(=O)NCNC(=O)c1c[c]cc(Br)c1 + [H] (hydrogen atom); 472.7
C-H: CC(=O)NCNC(=O)c1cc[c]c(Br)c1 + [H] (hydrogen atom); 478.0
C-H: CC(=O)NCNC(=O)c1[c]c(Br)ccc1 + [H] (hydrogen atom); 471.7

CC(=O)NCNC(=O)c1cccc(C#N)c1

C-C: [CH3] (methyl radical) + N#Cc1cccc(C(=O)NCN[C]=O)c1; 376.3
C-N: C[C]=O (acetyl radical) + N#Cc1cccc(C(=O)NC[NH])c1; 414.4
C-N: CC([NH])=O + [CH2]NC(=O)c1cccc(C#N)c1; 391.1
C-N: [CH2]NC(C)=O + N#Cc1cccc(C([NH])=O)c1; 390.0
C-N: CC(=O)NC[NH] + N#Cc1cccc([C]=O)c1; 418.7
C-C: CC(=O)NCN[C]=O + N#Cc1c[c]ccc1; 427.7
C-C: CC(=O)NCNC(=O)c1c[c]ccc1 + [C]#N; 556.4
C-H: [CH2]C(=O)NCNC(=O)c1cccc(C#N)c1 + [H] (hydrogen atom); 411.3
N-H: CC(=O)[N]CNC(=O)c1cccc(C#N)c1 + [H] (hydrogen atom); 460.6
C-H: CC(=O)N[CH]NC(=O)c1cccc(C#N)c1 + [H] (hydrogen atom); 384.3
N-H: CC(=O)NC[N]C(=O)c1cccc(C#N)c1 + [H] (hydrogen atom); 457.0
C-H: CC(=O)NCNC(=O)c1[c]ccc(C#N)c1 + [H] (hydrogen atom); 468.2
C-H: CC(=O)NCNC(=O)c1c[c]cc(C#N)c1 + [H] (hydrogen atom); 475.1
C-H: CC(=O)NCNC(=O)c1cc[c]c(C#N)c1 + [H] (hydrogen atom); 480.1
C-H: CC(=O)NCNC(=O)c1[c]c(C#N)ccc1 + [H] (hydrogen atom); 473.9

CC(=O)NCNC(=O)c1cccc(C(=O)O)c1

C-C: [CH3] (methyl radical) + O=[C]NCNC(=O)c1cccc(C(=O)O)c1; 374.7
C-N: C[C]=O (acetyl radical) + [NH]CNC(=O)c1cccc(C(=O)O)c1; 414.3
C-N: CC([NH])=O + [CH2]NC(=O)c1cccc(C(=O)O)c1; 389.7
C-N: [CH2]NC(C)=O + [NH]C(=O)c1cccc(C(=O)O)c1; 390.0
C-N: CC(=O)NC[NH] + O=[C]c1cccc(C(=O)O)c1; 417.4
C-C: CC(=O)NCN[C]=O + O=C(O)c1c[c]ccc1; 429.3
C-C: CC(=O)NCNC(=O)c1c[c]ccc1 + O=[C]O; 447.0
C-O: CC(=O)NCNC(=O)c1cccc([C]=O)c1 + [OH] (hydroxyl radical); 459.9
C-H: [CH2]C(=O)NCNC(=O)c1cccc(C(=O)O)c1 + [H] (hydrogen atom); 411.2
N-H: CC(=O)[N]CNC(=O)c1cccc(C(=O)O)c1 + [H] (hydrogen atom); 460.0
C-H: CC(=O)N[CH]NC(=O)c1cccc(C(=O)O)c1 + [H] (hydrogen atom); 382.3
N-H: CC(=O)NC[N]C(=O)c1cccc(C(=O)O)c1 + [H] (hydrogen atom); 459.1
C-H: CC(=O)NCNC(=O)c1[c]ccc(C(=O)O)c1 + [H] (hydrogen atom); 468.1
C-H: CC(=O)NCNC(=O)c1c[c]cc(C(=O)O)c1 + [H] (hydrogen atom); 473.6
C-H: CC(=O)NCNC(=O)c1cc[c]c(C(=O)O)c1 + [H] (hydrogen atom); 477.3
O-H: CC(=O)NCNC(=O)c1cccc(C([O])=O)c1 + [H] (hydrogen atom); 460.1
C-H: CC(=O)NCNC(=O)c1[c]c(C(=O)O)ccc1 + [H] (hydrogen atom); 470.4